Torsional profiles, calculated (gas phase, the rest relaxed at each angle, atoms numbered as in the SMILES, hydrogens last, ±0.1 kcal/mol)

CC1(CCl)OCCO1

C1-C2-C3-Cl4 angle (degrees): energy (kcal/mol)
-165: 0.3
-150: 1.8
-135: 3.7
-120: 4.5
-105: 4.0
-90: 2.2
-75: 0.9
-60: 0.1
-45: 0.5
-30: 1.8
-15: 3.4
0: 4.4
15: 3.4
30: 1.8
45: 0.5
60: 0.1
75: 0.9
90: 2.2
105: 4.0
120: 4.5
135: 3.7
150: 1.8
165: 0.3
180: 0.0

N#Cc1ccc(-c2ccn[nH]2)cc1

C5-C6-C7-C8 angle (degrees): energy (kcal/mol)
-165: 0.1
-150: 0.0
-135: 0.4
-120: 1.2
-105: 2.1
-90: 2.5
-75: 2.1
-60: 1.2
-45: 0.4
-30: 0.0
-15: 0.1
0: 0.3
15: 0.1
30: 0.0
45: 0.4
60: 1.2
75: 2.1
90: 2.5
105: 2.1
120: 1.2
135: 0.4
150: 0.0
165: 0.1
180: 0.3

CC(=O)c1cccnc1

C1-C2-C4-C5 angle (degrees): energy (kcal/mol)
-165: 0.3
-150: 1.1
-135: 2.3
-120: 3.7
-105: 5.2
-90: 5.8
-75: 5.2
-60: 3.9
-45: 2.7
-30: 1.7
-15: 1.0
0: 0.8
15: 1.0
30: 1.7
45: 2.7
60: 3.9
75: 5.2
90: 5.8
105: 5.2
120: 3.7
135: 2.3
150: 1.1
165: 0.3
180: 0.0

C[C@@H](F)c1ccc([N+](=O)[O-])cc1

C6-C7-N8-O9 angle (degrees): energy (kcal/mol)
-165: 0.2
-150: 0.9
-135: 2.1
-120: 3.7
-105: 5.0
-90: 5.6
-75: 5.0
-60: 3.7
-45: 2.1
-30: 0.9
-15: 0.2
0: 0.0
15: 0.2
30: 0.9
45: 2.1
60: 3.7
75: 5.0
90: 5.6
105: 5.0
120: 3.6
135: 2.1
150: 0.9
165: 0.2
180: 0.0